Calculated bond dissociation enthalpies (isolated molecules, 298.15 K, ±2 kJ/mol):

**COc1csc(N)n1**

bond: radicals formed; bond dissociation enthalpy (kJ/mol)
C-O: [CH3] (methyl radical) + Nc1nc([O])cs1; 231
C-O: C[O] (methoxy radical) + Nc1n[c]cs1; 436
C-N: COc1cs[c]n1 + [NH2] (amino radical); 443
C-H: [CH2]Oc1csc(N)n1 + [H] (hydrogen atom); 409
C-H: COc1[c]sc(N)n1 + [H] (hydrogen atom); 474
N-H: COc1csc([NH])n1 + [H] (hydrogen atom); 342

**O=S(=O)(CC1CC1)NCCO**

C-S: O=[S](=O)NCCO + [CH2]C1CC1; 303
C-C: [CH2]S(=O)(=O)NCCO + [CH]1CC1; 427
N-S: O=[S](=O)CC1CC1 + [NH]CCO; 311
C-N: [NH]S(=O)(=O)CC1CC1 + [CH2]CO; 379
C-C: [CH2]NS(=O)(=O)CC1CC1 + [CH2]O; 354
C-O: [CH2]CNS(=O)(=O)CC1CC1 + [OH] (hydroxyl radical); 403
C-H: O=S(=O)([CH]C1CC1)NCCO + [H] (hydrogen atom); 410
C-H: O=S(=O)(C[C]1CC1)NCCO + [H] (hydrogen atom); 450
C-H: O=S(=O)(CC1[CH]C1)NCCO + [H] (hydrogen atom); 456
N-H: O=S(=O)(CC1CC1)[N]CCO + [H] (hydrogen atom); 420
C-H: O=S(=O)(CC1CC1)N[CH]CO + [H] (hydrogen atom); 394
C-H: O=S(=O)(CC1CC1)NC[CH]O + [H] (hydrogen atom); 388
O-H: [O]CCNS(=O)(=O)CC1CC1 + [H] (hydrogen atom); 443